# Conformers (computed, isolated molecules, atoms numbered as in the SMILES, hydrogens last, ±0.4 kJ/mol)

## CS(=O)(=O)[C@]1(Br)CCc2cnsc21

conformer	shape	relative energy (kJ/mol)
1	C1-S2-C5-Br6 -63°	0.0
2	C1-S2-C5-Br6 53°	3.2
3	C1-S2-C5-Br6 -58°	3.4
4	C1-S2-C5-Br6 -177°	7.0

## C=C[C@H](OC/C=C/c1ccc(Cl)cc1)C(N)=O

conformer	shape	relative energy (kJ/mol)
1	C1-C2-C3-O4 2°; C2-C3-O4-C5 88°; C3-O4-C5-C6 81°; O4-C5-C6-C7 5°; C6-C7-C8-C9 -17°	0.0
2	C1-C2-C3-O4 -127°; C2-C3-O4-C5 66°; C3-O4-C5-C6 66°; O4-C5-C6-C7 -121°; C6-C7-C8-C9 -174°	0.5
3	C1-C2-C3-O4 -127°; C2-C3-O4-C5 66°; C3-O4-C5-C6 66°; O4-C5-C6-C7 -121°; C6-C7-C8-C9 -4°	0.6
4	C1-C2-C3-O4 -4°; C2-C3-O4-C5 136°; C3-O4-C5-C6 65°; O4-C5-C6-C7 -117°; C6-C7-C8-C9 -13°	2.3
5	C1-C2-C3-O4 -134°; C2-C3-O4-C5 165°; C3-O4-C5-C6 -70°; O4-C5-C6-C7 117°; C6-C7-C8-C9 -14°	4.0